## Enthalpies of homolysis, calculated (isolated molecules, 298.15 K, machine-learned potential, ±0.02 eV)

### C#Cc1ccc(Br)nn1

| bond | radicals formed | enthalpy of homolysis (eV) |
| --- | --- | --- |
| C-C | [C]#C + Brc1cc[c]nn1 | 5.827 |
| C-Br | C#Cc1cc[c]nn1 + [Br] (bromine atom) | 3.372 |
| C-H | [C]#Cc1ccc(Br)nn1 + [H] (hydrogen atom) | 5.813 |
| C-H | C#Cc1[c]cc(Br)nn1 + [H] (hydrogen atom) | 4.874 |
| C-H | C#Cc1c[c]c(Br)nn1 + [H] (hydrogen atom) | 4.886 |

### O=[N+]([O-])CCCCCCO

| bond | radicals formed | enthalpy of homolysis (eV) |
| --- | --- | --- |
| C-C | [CH2][N+](=O)[O-] + [CH2]CCCCO | 3.945 |
| C-C | [CH2]C[N+](=O)[O-] + [CH2]CCCO | 3.943 |
| C-C | [CH2]CC[N+](=O)[O-] + [CH2]CCO | 3.884 |
| C-C | [CH2]CCC[N+](=O)[O-] + [CH2]CO | 3.868 |
| C-C | [CH2]CCCC[N+](=O)[O-] + [CH2]O | 3.757 |
| C-O | [CH2]CCCCC[N+](=O)[O-] + [OH] (hydroxyl radical) | 4.075 |
| C-H | O=[N+]([O-])[CH]CCCCCO + [H] (hydrogen atom) | 4.183 |
| C-H | O=[N+]([O-])C[CH]CCCCO + [H] (hydrogen atom) | 4.309 |
| C-H | O=[N+]([O-])CC[CH]CCCO + [H] (hydrogen atom) | 4.209 |
| C-H | O=[N+]([O-])CCC[CH]CCO + [H] (hydrogen atom) | 4.286 |
| C-H | O=[N+]([O-])CCCC[CH]CO + [H] (hydrogen atom) | 4.315 |
| C-H | O=[N+]([O-])CCCCC[CH]O + [H] (hydrogen atom) | 4.114 |
| O-H | [O]CCCCCC[N+](=O)[O-] + [H] (hydrogen atom) | 4.524 |
| C-N | O=[N+][O-] + [CH2]CCCCCO | 2.708 |

### O=C(O)CCS

| bond | radicals formed | enthalpy of homolysis (eV) |
| --- | --- | --- |
| C-O | O=[C]CCS + [OH] (hydroxyl radical) | 4.775 |
| C-C | O=[C]O + [CH2]CS | 4.020 |
| C-C | [CH2]C(=O)O + [CH2]S | 3.495 |
| C-S | [CH2]CC(=O)O + [SH] (sulfanyl radical) | 3.266 |
| O-H | [O]C(=O)CCS + [H] (hydrogen atom) | 4.798 |
| C-H | O=C(O)[CH]CS + [H] (hydrogen atom) | 4.109 |
| C-H | O=C(O)C[CH]S + [H] (hydrogen atom) | 4.138 |
| S-H | O=C(O)CC[S] + [H] (hydrogen atom) | 3.817 |

### CC(=O)CC(=O)OCC(F)(F)F

| bond | radicals formed | enthalpy of homolysis (eV) |
| --- | --- | --- |
| C-C | [CH3] (methyl radical) + O=[C]CC(=O)OCC(F)(F)F | 3.726 |
| C-C | C[C]=O (acetyl radical) + [CH2]C(=O)OCC(F)(F)F | 3.391 |
| C-C | [CH2]C(C)=O + O=[C]OCC(F)(F)F | 3.801 |
| C-O | CC(=O)C[C]=O + [O]CC(F)(F)F | 4.318 |
| C-O | CC(=O)CC([O])=O + [CH2]C(F)(F)F | 3.847 |
| C-C | [CH2]OC(=O)CC(C)=O + F[C](F)F | 4.192 |
| C-F | CC(=O)CC(=O)OC[C](F)F + [F] (fluorine atom) | 5.502 |
| C-H | [CH2]C(=O)CC(=O)OCC(F)(F)F + [H] (hydrogen atom) | 4.190 |
| C-H | CC(=O)[CH]C(=O)OCC(F)(F)F + [H] (hydrogen atom) | 4.025 |
| C-H | CC(=O)CC(=O)O[CH]C(F)(F)F + [H] (hydrogen atom) | 4.349 |

### C#CCCCCOC

| bond | radicals formed | enthalpy of homolysis (eV) |
| --- | --- | --- |
| C-C | [C]#C + [CH2]CCCOC | 5.441 |
| C-C | C#C[CH2] + [CH2]CCOC | 3.426 |
| C-C | C#CC[CH2] + [CH2]COC | 3.955 |
| C-C | C#CCC[CH2] + [CH2]OC | 3.770 |
| C-O | C#CCCC[CH2] + C[O] (methoxy radical) | 3.737 |
| C-O | C#CCCCC[O] + [CH3] (methyl radical) | 3.628 |
| C-H | [C]#CCCCCOC + [H] (hydrogen atom) | 5.767 |
| C-H | C#C[CH]CCCOC + [H] (hydrogen atom) | 3.856 |
| C-H | C#CC[CH]CCOC + [H] (hydrogen atom) | 4.349 |
| C-H | C#CCC[CH]COC + [H] (hydrogen atom) | 4.350 |
| C-H | C#CCCC[CH]OC + [H] (hydrogen atom) | 4.122 |
| C-H | C#CCCCCO[CH2] + [H] (hydrogen atom) | 4.168 |

### O=c1cc(Oc2ccccc2)oc2ccccc12

| bond | radicals formed | enthalpy of homolysis (eV) |
| --- | --- | --- |
| C-O | O=c1c[c]oc2ccccc12 + [O]c1ccccc1 (phenoxy radical) | 3.694 |
| C-O | [O]c1cc(=O)c2ccccc2o1 + [c]1ccccc1 (phenyl radical) | 3.239 |
| C-H | O=c1[c]c(Oc2ccccc2)oc2ccccc12 + [H] (hydrogen atom) | 5.102 |
| C-H | O=c1cc(Oc2[c]cccc2)oc2ccccc12 + [H] (hydrogen atom) | 4.987 |
| C-H | O=c1cc(Oc2c[c]ccc2)oc2ccccc12 + [H] (hydrogen atom) | 4.908 |
| C-H | O=c1cc(Oc2cc[c]cc2)oc2ccccc12 + [H] (hydrogen atom) | 4.923 |
| C-H | O=c1cc(Oc2ccccc2)oc2[c]cccc12 + [H] (hydrogen atom) | 5.000 |
| C-H | O=c1cc(Oc2ccccc2)oc2c[c]ccc12 + [H] (hydrogen atom) | 4.907 |
| C-H | O=c1cc(Oc2ccccc2)oc2cc[c]cc12 + [H] (hydrogen atom) | 4.923 |
| C-H | O=c1cc(Oc2ccccc2)oc2ccc[c]c12 + [H] (hydrogen atom) | 5.009 |

### CCc1csc(C(F)(F)F)n1

| bond | radicals formed | enthalpy of homolysis (eV) |
| --- | --- | --- |
| C-C | [CH3] (methyl radical) + [CH2]c1csc(C(F)(F)F)n1 | 3.451 |
| C-C | [CH2]C (ethyl radical) + FC(F)(F)c1n[c]cs1 | 4.648 |
| C-C | CCc1cs[c]n1 + F[C](F)F | 4.577 |
| C-F | CCc1csc([C](F)F)n1 + [F] (fluorine atom) | 5.068 |
| C-H | [CH2]Cc1csc(C(F)(F)F)n1 + [H] (hydrogen atom) | 4.452 |
| C-H | C[CH]c1csc(C(F)(F)F)n1 + [H] (hydrogen atom) | 3.839 |
| C-H | CCc1[c]sc(C(F)(F)F)n1 + [H] (hydrogen atom) | 5.153 |